## Computed effects of one substituent (isolated molecules, 298.15 K, from a machine-learned potential, ±2 kJ/mol)

### Bond dissociation enthalpy

{"substituent": "4-methoxyphenyl", "molecule": "COc1ccc(C(CC(F)(F)F)OC(C)=O)cc1", "product": "[CH2]C(=O)OC(CC(F)(F)F)c1ccc(OC)cc1 + [H]", "bond_dissociation_enthalpy_kj_per_mol": 413}
{"substituent": "H", "molecule": "CC(=O)OCCC(F)(F)F", "product": "[CH2]C(=O)OCCC(F)(F)F + [H]", "bond_dissociation_enthalpy_kj_per_mol": 413}
{"substituent": "methyl", "molecule": "CC(=O)OC(C)CC(F)(F)F", "product": "[CH2]C(=O)OC(C)CC(F)(F)F + [H]", "bond_dissociation_enthalpy_kj_per_mol": 413}
{"substituent": "cyclopropyl", "molecule": "CC(=O)OC(CC(F)(F)F)C1CC1", "product": "[CH2]C(=O)OC(CC(F)(F)F)C1CC1 + [H]", "bond_dissociation_enthalpy_kj_per_mol": 413}
{"substituent": "2-thienyl", "molecule": "CC(=O)OC(CC(F)(F)F)c1cccs1", "product": "[CH2]C(=O)OC(CC(F)(F)F)c1cccs1 + [H]", "bond_dissociation_enthalpy_kj_per_mol": 413}
{"substituent": "methoxycarbonyl", "molecule": "COC(=O)C(CC(F)(F)F)OC(C)=O", "product": "[CH2]C(=O)OC(CC(F)(F)F)C(=O)OC + [H]", "bond_dissociation_enthalpy_kj_per_mol": 416}

{"substituent": "tert-butyl", "molecule": "CC(C)(C)c1ccc(C#N)cc1", "product": "CC(C)(C)c1[c]cc(C#N)cc1 + [H]", "bond_dissociation_enthalpy_kj_per_mol": 468}
{"substituent": "acetyl", "molecule": "CC(=O)c1ccc(C#N)cc1", "product": "CC(=O)c1[c]cc(C#N)cc1 + [H]", "bond_dissociation_enthalpy_kj_per_mol": 471}
{"substituent": "cyclopropyl", "molecule": "N#Cc1ccc(C2CC2)cc1 ((4-cyanophenyl)cyclopropane)", "product": "N#Cc1c[c]c(C2CC2)cc1 + [H]", "bond_dissociation_enthalpy_kj_per_mol": 471}
{"substituent": "methyl", "molecule": "Cc1ccc(C#N)cc1", "product": "Cc1[c]cc(C#N)cc1 + [H]", "bond_dissociation_enthalpy_kj_per_mol": 473}
{"substituent": "phenyl", "molecule": "N#Cc1ccc(-c2ccccc2)cc1 ((4-cyanophenyl)benzene)", "product": "N#Cc1c[c]c(-c2ccccc2)cc1 + [H]", "bond_dissociation_enthalpy_kj_per_mol": 474}
{"substituent": "methoxymethyl", "molecule": "COCc1ccc(C#N)cc1", "product": "COCc1[c]cc(C#N)cc1 + [H]", "bond_dissociation_enthalpy_kj_per_mol": 474}
{"substituent": "allyl", "molecule": "C=CCc1ccc(C#N)cc1", "product": "C=CCc1[c]cc(C#N)cc1 + [H]", "bond_dissociation_enthalpy_kj_per_mol": 474}
{"substituent": "mercapto", "molecule": "N#Cc1ccc(S)cc1", "product": "N#Cc1c[c]c(S)cc1 + [H]", "bond_dissociation_enthalpy_kj_per_mol": 475}
{"substituent": "aminomethyl", "molecule": "N#Cc1ccc(CN)cc1", "product": "N#Cc1c[c]c(CN)cc1 + [H]", "bond_dissociation_enthalpy_kj_per_mol": 475}
{"substituent": "acetoxy", "molecule": "CC(=O)Oc1ccc(C#N)cc1", "product": "CC(=O)Oc1[c]cc(C#N)cc1 + [H]", "bond_dissociation_enthalpy_kj_per_mol": 476}
{"substituent": "benzyl", "molecule": "N#Cc1ccc(Cc2ccccc2)cc1", "product": "N#Cc1c[c]c(Cc2ccccc2)cc1 + [H]", "bond_dissociation_enthalpy_kj_per_mol": 476}
{"substituent": "acetamido", "molecule": "CC(=O)Nc1ccc(C#N)cc1", "product": "CC(=O)Nc1[c]cc(C#N)cc1 + [H]", "bond_dissociation_enthalpy_kj_per_mol": 476}
{"substituent": "amino", "molecule": "N#Cc1ccc(N)cc1", "product": "N#Cc1c[c]c(N)cc1 + [H]", "bond_dissociation_enthalpy_kj_per_mol": 476}
{"substituent": "hydroxy", "molecule": "N#Cc1ccc(O)cc1", "product": "N#Cc1c[c]c(O)cc1 + [H]", "bond_dissociation_enthalpy_kj_per_mol": 477}
{"substituent": "formyl", "molecule": "N#Cc1ccc(C=O)cc1", "product": "N#Cc1c[c]c(C=O)cc1 + [H]", "bond_dissociation_enthalpy_kj_per_mol": 477}
{"substituent": "ethynyl", "molecule": "C#Cc1ccc(C#N)cc1 ((4-cyanophenyl)acetylene)", "product": "C#Cc1[c]cc(C#N)cc1 + [H]", "bond_dissociation_enthalpy_kj_per_mol": 480}
{"substituent": "dimethylphosphoryl", "molecule": "CP(C)(=O)c1ccc(C#N)cc1", "product": "CP(C)(=O)c1[c]cc(C#N)cc1 + [H]", "bond_dissociation_enthalpy_kj_per_mol": 484}
{"substituent": "carboxy", "molecule": "N#Cc1ccc(C(=O)O)cc1", "product": "N#Cc1c[c]c(C(=O)O)cc1 + [H]", "bond_dissociation_enthalpy_kj_per_mol": 484}
{"substituent": "fluoro", "molecule": "N#Cc1ccc(F)cc1", "product": "N#Cc1c[c]c(F)cc1 + [H]", "bond_dissociation_enthalpy_kj_per_mol": 485}
{"substituent": "nitro", "molecule": "N#Cc1ccc([N+](=O)[O-])cc1", "product": "N#Cc1c[c]c([N+](=O)[O-])cc1 + [H]", "bond_dissociation_enthalpy_kj_per_mol": 487}

### Proton affinity

{"substituent": "nitro", "molecule": "CC#CCSSC[N+](=O)[O-]", "product": "CC#CC[SH+]SC[N+](=O)[O-]", "proton_affinity_kj_per_mol": 788}
{"substituent": "bromo", "molecule": "CC#CCSSCBr", "product": "CC#CC[SH+]SCBr", "proton_affinity_kj_per_mol": 803}
{"substituent": "H", "molecule": "CC#CCSSC", "product": "CC#CC[SH+]SC", "proton_affinity_kj_per_mol": 815}
{"substituent": "methylsulfonyl", "molecule": "CC#CCSSCS(C)(=O)=O", "product": "CC#CC[SH+]SCS(C)(=O)=O", "proton_affinity_kj_per_mol": 817}
{"substituent": "methyl", "molecule": "CC#CCSSCC", "product": "CC#CC[SH+]SCC", "proton_affinity_kj_per_mol": 822}
{"substituent": "4-chlorophenyl", "molecule": "CC#CCSSCc1ccc(Cl)cc1", "product": "CC#CC[SH+]SCc1ccc(Cl)cc1", "proton_affinity_kj_per_mol": 829}